A distorted molecule, computed positions (Å), relaxed positions (Å), forces (kcal/mol/Å, ±0.2) and work on the way back, half of force times distance (kcal/mol). Atoms in the order of the SMILES, hydrogens last

C=C(CO/C=C\C(=O)OC)C(C)(C)C

32
positions, relaxed positions, forces, work
C 0.377 0.493 -3.032 0.377 0.493 -3.032 0.4 -0.3 -0.8 0.0
C 0.278 0.755 -1.725 0.278 0.755 -1.725 0.2 0.2 0.6 0.0
C -1.064 1.188 -1.199 -1.064 1.188 -1.199 -0.6 -0.3 -0.3 0.0
O -1.535 0.373 -0.117 -1.535 0.373 -0.117 0.0 0.2 0.2 0.0
C -2.010 -0.822 -0.487 -2.010 -0.822 -0.487 -0.1 -0.3 -0.2 0.0
C -2.314 -1.825 0.352 -2.314 -1.825 0.352 0.4 0.7 -0.3 0.0
C -2.147 -1.875 1.808 -2.147 -1.875 1.808 -0.1 0.1 -0.6 0.0
O -2.491 -2.819 2.480 -2.491 -2.819 2.480 -0.2 -0.5 0.5 0.0
O -1.563 -0.780 2.326 -1.563 -0.780 2.326 0.2 0.3 0.2 0.0
C -1.379 -0.832 3.743 -1.379 -0.832 3.743 0.5 -0.5 -0.3 0.0
C 1.449 0.669 -0.753 1.449 0.669 -0.753 -2.4 0.3 -2.2 0.0
C 2.784 0.752 -1.491 2.784 0.752 -1.491 -102.3 0.6 -92.8 0.0
C 1.401 -0.666 0.005 1.401 -0.666 0.005 0.6 -0.1 -0.1 0.0
C 1.380 1.812 0.264 1.380 1.812 0.264 0.0 0.1 -0.5 0.0
H 1.312 0.231 -3.504 1.312 0.231 -3.504 -0.5 0.2 0.4 0.0
H -0.493 0.546 -3.673 -0.493 0.546 -3.673 -0.1 0.1 0.2 0.0
H -1.801 1.183 -2.005 -1.801 1.183 -2.005 0.1 0.0 0.1 0.0
H -1.017 2.191 -0.782 -1.017 2.191 -0.782 0.1 0.0 0.0 0.0
H -2.165 -0.955 -1.554 -2.165 -0.955 -1.554 0.0 0.0 0.3 0.0
H -2.731 -2.720 -0.081 -2.731 -2.720 -0.081 -0.2 -0.2 0.1 0.0
H -2.336 -0.935 4.247 -2.336 -0.935 4.247 -0.4 0.0 0.2 0.0
H -0.746 -1.674 4.013 -0.746 -1.674 4.013 -0.2 0.3 0.0 0.0
H -0.905 0.106 4.006 -0.905 0.106 4.006 0.1 0.1 0.1 0.0
H 2.858 1.667 -2.079 2.858 1.667 -2.079 -1.8 -0.2 -1.5 0.0
H 2.931 -0.099 -2.156 2.931 -0.099 -2.156 -1.8 0.5 -1.2 0.0
H 3.500 0.744 -0.851 3.598 0.743 -0.765 107.7 -1.1 97.3 9.5
H 2.280 -0.749 0.647 2.280 -0.749 0.647 0.0 0.0 0.0 0.0
H 0.515 -0.740 0.631 0.515 -0.740 0.631 0.0 0.0 0.0 0.0
H 1.409 -1.504 -0.692 1.409 -1.504 -0.692 -0.1 0.0 0.1 0.0
H 2.245 1.760 0.925 2.245 1.760 0.925 0.3 0.1 0.4 0.0
H 0.485 1.742 0.882 0.485 1.742 0.882 0.3 0.0 0.1 0.0
H 1.393 2.785 -0.230 1.393 2.785 -0.230 0.0 -0.1 0.0 0.0

Sum of the work: 9.5 kcal/mol. Energy above the relaxed shape: 8.3 kcal/mol